Computed enthalpies of isomers (isolated molecules, 298.15 K, machine-learned potential, ±1.1 kJ/mol)

C14H18N4OS

| isomer | ΔH relative to the lowest isomer listed (kJ/mol) |
| --- | --- |
| C=Cc1nccnc1NC(=O)[C@H]1C[C@@H]2NCCC[C@@H]2S1 | 8.7 |
| C=Cc1nccnc1NC(=O)[C@H]1C[C@@H]2NCCC[C@H]2S1 | 5.8 |
| C=Cc1nccnc1NC(=O)[C@H]1C[C@H]2NCCC[C@@H]2S1 | 5.7 |
| C=Cc1nccnc1NC(=O)[C@H]1C[C@H]2NCCC[C@H]2S1 | 0.0 |

C3H7FO3

| isomer | ΔH relative to the lowest isomer listed (kJ/mol) |
| --- | --- |
| COC(O)(O)CF | 74.0 |
| CO[C@](O)(F)CO | 54.8 |
| OCCC(O)(O)F | 0.0 |

C8H16N2

| isomer | ΔH relative to the lowest isomer listed (kJ/mol) |
| --- | --- |
| C1CN[C@H]2CNCC[C@H]2C1 | 11.7 |
| C1CN[C@H]2CNCC[C@@H]2C1 | 0.0 |

C8H10O2S

| isomer | ΔH relative to the lowest isomer listed (kJ/mol) |
| --- | --- |
| C#CC/C(O)=C\C(=O)CSC | 34.7 |
| C#CC/C(O)=C/C(=O)CSC | 0.0 |